**Enthalpies of homolysis of C=C(C)C(C)CC=O, calculated (gas phase, 298.15 K, machine-learned potential, ±1.9 kJ/mol)**

{"bond": "C-C", "radicals_formed": "C=[C]C(C)CC=O + methyl radical ([CH3])", "enthalpy_of_homolysis_kj_per_mol": 413}
{"bond": "C-C", "radicals_formed": "C=[C]C + C[CH]CC=O", "enthalpy_of_homolysis_kj_per_mol": 402}
{"bond": "C-C", "radicals_formed": "C=C(C)[CH]CC=O + methyl radical ([CH3])", "enthalpy_of_homolysis_kj_per_mol": 317}
{"bond": "C-C", "radicals_formed": "C=C(C)[CH]C + [CH2]C=O", "enthalpy_of_homolysis_kj_per_mol": 285}
{"bond": "C-C", "radicals_formed": "[CH2]C(C)C(=C)C + formyl radical ([CH]=O)", "enthalpy_of_homolysis_kj_per_mol": 349}
{"bond": "C-H", "radicals_formed": "[CH]=C(C)C(C)CC=O + hydrogen atom ([H])", "enthalpy_of_homolysis_kj_per_mol": 468}
{"bond": "C-H", "radicals_formed": "[CH2]C(=C)C(C)CC=O + hydrogen atom ([H])", "enthalpy_of_homolysis_kj_per_mol": 369}
{"bond": "C-H", "radicals_formed": "C=C(C)[C](C)CC=O + hydrogen atom ([H])", "enthalpy_of_homolysis_kj_per_mol": 357}
{"bond": "C-H", "radicals_formed": "[CH2]C(CC=O)C(=C)C + hydrogen atom ([H])", "enthalpy_of_homolysis_kj_per_mol": 426}
{"bond": "C-H", "radicals_formed": "C=C(C)C(C)[CH]C=O + hydrogen atom ([H])", "enthalpy_of_homolysis_kj_per_mol": 378}
{"bond": "C-H", "radicals_formed": "C=C(C)C(C)C[C]=O + hydrogen atom ([H])", "enthalpy_of_homolysis_kj_per_mol": 372}